## Conformers (computed, gas phase, atoms numbered as in the SMILES, hydrogens last, machine-learned potential, ±0.1 kcal/mol)

### C#CC/C=C\O[C@@H](C=C)CO

{"conformer": "1", "shape": "C2-C3-C4-C5 -66°; C4-C5-O6-C7 161°; C5-O6-C7-C8 87°; O6-C7-C8-C9 4°; O6-C7-C10-O11 63°", "relative_energy_kcal_per_mol": 0.00}
{"conformer": "2", "shape": "C2-C3-C4-C5 124°; C4-C5-O6-C7 -159°; C5-O6-C7-C8 79°; O6-C7-C8-C9 7°; O6-C7-C10-O11 62°", "relative_energy_kcal_per_mol": 0.48}
{"conformer": "3", "shape": "C2-C3-C4-C5 127°; C4-C5-O6-C7 -161°; C5-O6-C7-C8 72°; O6-C7-C8-C9 -126°; O6-C7-C10-O11 59°", "relative_energy_kcal_per_mol": 0.88}
{"conformer": "4", "shape": "C2-C3-C4-C5 -116°; C4-C5-O6-C7 174°; C5-O6-C7-C8 72°; O6-C7-C8-C9 -126°; O6-C7-C10-O11 60°", "relative_energy_kcal_per_mol": 1.01}
{"conformer": "5", "shape": "C2-C3-C4-C5 123°; C4-C5-O6-C7 161°; C5-O6-C7-C8 160°; O6-C7-C8-C9 -121°; O6-C7-C10-O11 -58°", "relative_energy_kcal_per_mol": 3.10}

### C#C/C=C\CF

{"conformer": "1", "shape": "C3-C4-C5-F6 -134°", "relative_energy_kcal_per_mol": 0.00}
{"conformer": "2", "shape": "C3-C4-C5-F6 -1°", "relative_energy_kcal_per_mol": 2.91}

11
C#C/C=C\CF conformer 1, 0.00 kcal/mol
C 1.49 2.05 -0.08
C 0.49 1.44 0.21
C -0.71 0.75 0.56
C -0.94 -0.54 0.29
C 0.02 -1.44 -0.39
F -0.64 -2.17 -1.37
H 2.37 2.58 -0.33
H -1.46 1.33 1.08
H -1.88 -0.98 0.60
H 0.82 -0.88 -0.87
H 0.45 -2.16 0.30

11
C#C/C=C\CF conformer 2, 2.91 kcal/mol
C 2.62 0.00 -0.11
C 1.51 0.24 0.32
C 0.27 0.58 0.92
C -0.96 0.27 0.49
C -1.36 -0.49 -0.73
F -0.28 -0.90 -1.48
H 3.57 -0.23 -0.52
H 0.34 1.14 1.84
H -1.80 0.62 1.08
H -1.99 0.14 -1.37
H -1.93 -1.37 -0.45

### C[C@@H](C#N)[C@@]1(COc2cnncc2P(C)C)CC[C@H]1Cl

{"conformer": "1", "shape": "C1-C2-C5-C6 -176°; C2-C5-C6-O7 -178°; C5-C6-O7-C8 167°; C6-O7-C8-C9 13°; C12-C13-P14-C15 111°", "relative_energy_kcal_per_mol": 0.00}
{"conformer": "2", "shape": "C1-C2-C5-C6 -67°; C2-C5-C6-O7 177°; C5-C6-O7-C8 177°; C6-O7-C8-C9 2°; C12-C13-P14-C15 10°", "relative_energy_kcal_per_mol": 0.65}
{"conformer": "3", "shape": "C1-C2-C5-C6 53°; C2-C5-C6-O7 173°; C5-C6-O7-C8 167°; C6-O7-C8-C9 17°; C12-C13-P14-C15 9°", "relative_energy_kcal_per_mol": 1.88}
{"conformer": "4", "shape": "C1-C2-C5-C6 50°; C2-C5-C6-O7 55°; C5-C6-O7-C8 173°; C6-O7-C8-C9 5°; C12-C13-P14-C15 125°", "relative_energy_kcal_per_mol": 2.47}
{"conformer": "5", "shape": "C1-C2-C5-C6 -77°; C2-C5-C6-O7 66°; C5-C6-O7-C8 175°; C6-O7-C8-C9 69°; C12-C13-P14-C15 12°", "relative_energy_kcal_per_mol": 3.23}

### C[C@@H](C#N)[C@]1(COc2cnncc2P(C)C)CC[C@@H]1Cl

{"conformer": "1", "shape": "C1-C2-C5-C6 -47°; C2-C5-C6-O7 -176°; C5-C6-O7-C8 -165°; C6-O7-C8-C9 -15°; C12-C13-P14-C15 -9°", "relative_energy_kcal_per_mol": 0.00}
{"conformer": "2", "shape": "C1-C2-C5-C6 -48°; C2-C5-C6-O7 78°; C5-C6-O7-C8 -172°; C6-O7-C8-C9 -7°; C12-C13-P14-C15 -112°", "relative_energy_kcal_per_mol": 0.50}
{"conformer": "3", "shape": "C1-C2-C5-C6 -37°; C2-C5-C6-O7 -60°; C5-C6-O7-C8 -170°; C6-O7-C8-C9 -11°; C12-C13-P14-C15 -8°", "relative_energy_kcal_per_mol": 0.99}
{"conformer": "4", "shape": "C1-C2-C5-C6 -46°; C2-C5-C6-O7 -171°; C5-C6-O7-C8 -172°; C6-O7-C8-C9 -2°; C12-C13-P14-C15 137°", "relative_energy_kcal_per_mol": 2.00}
{"conformer": "5", "shape": "C1-C2-C5-C6 -50°; C2-C5-C6-O7 85°; C5-C6-O7-C8 180°; C6-O7-C8-C9 8°; C12-C13-P14-C15 132°", "relative_energy_kcal_per_mol": 2.67}

### CC(=O)NCNCN(C)C

{"conformer": "1", "shape": "C1-C2-N4-C5 -172°; C2-N4-C5-N6 76°; N4-C5-N6-C7 71°; C5-N6-C7-N8 -58°; N6-C7-N8-C9 171°", "relative_energy_kcal_per_mol": 0.00}
{"conformer": "2", "shape": "C1-C2-N4-C5 -171°; C2-N4-C5-N6 74°; N4-C5-N6-C7 71°; C5-N6-C7-N8 -58°; N6-C7-N8-C9 170°", "relative_energy_kcal_per_mol": 0.13}
{"conformer": "3", "shape": "C1-C2-N4-C5 -178°; C2-N4-C5-N6 66°; N4-C5-N6-C7 55°; C5-N6-C7-N8 66°; N6-C7-N8-C9 65°", "relative_energy_kcal_per_mol": 0.63}
{"conformer": "4", "shape": "C1-C2-N4-C5 178°; C2-N4-C5-N6 -72°; N4-C5-N6-C7 -177°; C5-N6-C7-N8 74°; N6-C7-N8-C9 -169°", "relative_energy_kcal_per_mol": 2.42}
{"conformer": "5", "shape": "C1-C2-N4-C5 174°; C2-N4-C5-N6 -70°; N4-C5-N6-C7 -172°; C5-N6-C7-N8 75°; N6-C7-N8-C9 68°", "relative_energy_kcal_per_mol": 2.57}

### CCC1CCN(C)CC1

{"conformer": "1", "shape": "C1-C2-C3-C4 -63°; C2 on C3 equatorial; C7 on N6 equatorial", "relative_energy_kcal_per_mol": 0.00}
{"conformer": "2", "shape": "C1-C2-C3-C4 62°; C2 on C3 equatorial; C7 on N6 equatorial", "relative_energy_kcal_per_mol": 0.96}
{"conformer": "3", "shape": "C1-C2-C3-C4 173°; C2 on C3 axial; C7 on N6 equatorial", "relative_energy_kcal_per_mol": 1.93}
{"conformer": "4", "shape": "C1-C2-C3-C4 65°; C2 on C3 axial; C7 on N6 equatorial", "relative_energy_kcal_per_mol": 5.64}
{"conformer": "5", "shape": "C1-C2-C3-C4 -61°", "relative_energy_kcal_per_mol": 6.36}